# Conformers, calculated (isolated molecules, atoms numbered as in the SMILES, hydrogens last, ±0.1 kcal/mol)

## C[Si](C)(C)c1n[nH]cc1NCCCOc1n[nH]nc1NOC#N

conformer: shape, relative energy (kcal/mol)
1: C1-Si2-C5-N6 119°; C8-C9-N10-C11 -42°; C9-N10-C11-C12 -74°; N10-C11-C12-C13 88°; C11-C12-C13-O14 -83°; hydrogen bond N20-H···N6 2.03 Å, 0.00
2: C1-Si2-C5-N6 -5°; C8-C9-N10-C11 8°; C9-N10-C11-C12 180°; N10-C11-C12-C13 63°; C11-C12-C13-O14 -178°, 0.66
3: C1-Si2-C5-N6 -115°; C8-C9-N10-C11 -31°; C9-N10-C11-C12 -67°; N10-C11-C12-C13 155°; C11-C12-C13-O14 -66°, 0.91
4: C1-Si2-C5-N6 2°; C8-C9-N10-C11 -44°; C9-N10-C11-C12 -75°; N10-C11-C12-C13 81°; C11-C12-C13-O14 -77°; hydrogen bond N20-H···N6 1.97 Å, 0.99
5: C1-Si2-C5-N6 172°; C8-C9-N10-C11 34°; C9-N10-C11-C12 -118°; N10-C11-C12-C13 61°; C11-C12-C13-O14 61°, 2.89

## CCC(=O)/C=C/[C@H](O)CCl

1: C1-C2-C3-O4 1°; C2-C3-C5-C6 178°; C5-C6-C7-O8 2°; C6-C7-O8-H19 -176°; C6-C7-C9-Cl10 -178°, 0.00
2: C1-C2-C3-O4 -1°; C2-C3-C5-C6 2°; C5-C6-C7-O8 5°; C6-C7-O8-H19 -176°; C6-C7-C9-Cl10 -177°, 0.89
3: C1-C2-C3-O4 -106°; C2-C3-C5-C6 -178°; C5-C6-C7-O8 3°; C6-C7-O8-H19 -176°; C6-C7-C9-Cl10 -178°, 1.08
4: C1-C2-C3-O4 1°; C2-C3-C5-C6 -174°; C5-C6-C7-O8 -132°; C6-C7-O8-H19 -171°; C6-C7-C9-Cl10 179°, 1.37
5: C1-C2-C3-O4 3°; C2-C3-C5-C6 -3°; C5-C6-C7-O8 -123°; C6-C7-O8-H19 -74°; C6-C7-C9-Cl10 64°, 1.62

## CC/C=C/[C@H](O)C(=O)OC

1: C1-C2-C3-C4 -119°; C3-C4-C5-O6 5°; C4-C5-O6-H19 -117°; C4-C5-C7-O8 118°; C5-C7-O9-C10 179°; hydrogen bond O6-H···O8 2.04 Å, 0.00
2: C1-C2-C3-C4 -2°; C3-C4-C5-O6 4°; C4-C5-O6-H19 -112°; C4-C5-C7-O8 114°; C5-C7-O9-C10 178°; hydrogen bond O6-H···O8 2.05 Å, 0.01
3: C1-C2-C3-C4 119°; C3-C4-C5-O6 5°; C4-C5-O6-H19 -114°; C4-C5-C7-O8 116°; C5-C7-O9-C10 178°; hydrogen bond O6-H···O8 2.05 Å, 0.01
4: C1-C2-C3-C4 -121°; C3-C4-C5-O6 -123°; C4-C5-O6-H19 -121°; C4-C5-C7-O8 117°; C5-C7-O9-C10 -179°; hydrogen bond O6-H···O8 2.04 Å, 0.68
5: C1-C2-C3-C4 -2°; C3-C4-C5-O6 -126°; C4-C5-O6-H19 -118°; C4-C5-C7-O8 115°; C5-C7-O9-C10 180°; hydrogen bond O6-H···O8 2.04 Å, 0.69

## CC(=O)N[C@H]1CC[C@@H](CNc2ncn[nH]2)S[C@H]1C(F)(F)F

1: C1-C2-N4-C5 -180°; C2-N4-C5-C6 81°; C7-C8-C9-N10 -64°; C8-C9-N10-C11 -82°; C9-N10-C11-N12 14°; N4 on C5 axial; C9 on C8 equatorial; C18 on C17 equatorial, 0.00
2: C1-C2-N4-C5 179°; C2-N4-C5-C6 84°; C7-C8-C9-N10 59°; C8-C9-N10-C11 -106°; C9-N10-C11-N12 11°; N4 on C5 axial; C9 on C8 equatorial; C18 on C17 equatorial, 0.25
3: C1-C2-N4-C5 -179°; C2-N4-C5-C6 81°; C7-C8-C9-N10 -179°; C8-C9-N10-C11 -93°; C9-N10-C11-N12 -19°; N4 on C5 axial; C9 on C8 equatorial; C18 on C17 equatorial, 0.69
4: C1-C2-N4-C5 -173°; C2-N4-C5-C6 -46°; C7-C8-C9-N10 62°; C8-C9-N10-C11 -93°; C9-N10-C11-N12 -20°; hydrogen bond N10-H···O3 2.14 Å; hydrogen bond N15-H···O3 2.24 Å, 1.81
5: C1-C2-N4-C5 178°; C2-N4-C5-C6 83°; C7-C8-C9-N10 -67°; C8-C9-N10-C11 175°; C9-N10-C11-N12 152°; N4 on C5 axial; C9 on C8 equatorial; C18 on C17 equatorial, 2.05

## CC(=O)N[C@H]1CC[C@@H](CNc2ncn[nH]2)S[C@@H]1C(F)(F)F

1: C1-C2-N4-C5 -174°; C2-N4-C5-C6 -68°; C7-C8-C9-N10 -51°; C8-C9-N10-C11 148°; C9-N10-C11-N12 150°; N4 on C5 equatorial; C9 on C8 axial; C18 on C17 equatorial; hydrogen bond N15-H···O3 1.93 Å, 0.00
2: C1-C2-N4-C5 -178°; C2-N4-C5-C6 83°; C7-C8-C9-N10 172°; C8-C9-N10-C11 64°; C9-N10-C11-N12 98°; N4 on C5 axial; C9 on C8 equatorial; C18 on C17 axial, 1.87
3: C1-C2-N4-C5 -175°; C2-N4-C5-C6 80°; C7-C8-C9-N10 57°; C8-C9-N10-C11 114°; C9-N10-C11-N12 150°; N4 on C5 axial; C9 on C8 equatorial; C18 on C17 axial, 2.13
4: C1-C2-N4-C5 173°; C2-N4-C5-C6 163°; C7-C8-C9-N10 -68°; C8-C9-N10-C11 160°; C9-N10-C11-N12 -16°; N4 on C5 axial; C9 on C8 equatorial; C18 on C17 axial, 2.76
5: C1-C2-N4-C5 -175°; C2-N4-C5-C6 -65°; C7-C8-C9-N10 -170°; C8-C9-N10-C11 70°; C9-N10-C11-N12 15°, 4.07

## N[C@H](Cl)C(=O)NCC(=O)O

1: H11-N1-C2-Cl3 -52°; N1-C2-C4-O5 28°; C2-C4-N6-C7 -173°; C4-N6-C7-C8 172°; N6-C7-C8-O9 -2°, 0.00
2: H11-N1-C2-Cl3 -68°; N1-C2-C4-O5 167°; C2-C4-N6-C7 -176°; C4-N6-C7-C8 -179°; N6-C7-C8-O9 -2°, 1.94
3: H11-N1-C2-Cl3 -64°; N1-C2-C4-O5 149°; C2-C4-N6-C7 168°; C4-N6-C7-C8 -78°; N6-C7-C8-O9 -6°, 2.29
4: H11-N1-C2-Cl3 -51°; N1-C2-C4-O5 20°; C2-C4-N6-C7 -173°; C4-N6-C7-C8 72°; N6-C7-C8-O9 -168°, 2.40
5: H11-N1-C2-Cl3 76°; N1-C2-C4-O5 24°; C2-C4-N6-C7 -172°; C4-N6-C7-C8 -179°; N6-C7-C8-O9 173°, 2.66